# Conformers of NS(=O)(=O)[C@@]1(C(F)F)CCCCC[C@H]1C(=O)O, computed (gas phase, atoms numbered as in the SMILES, hydrogens last, from a machine-learned potential, ±0.004 eV)

conformer	shape	energy above the lowest (eV)
1	H18-N1-S2-O3 -52°; N1-S2-C5-C6 -72°; S2-C5-C6-F7 63°; C13-C14-C15-O16 19°; C14-C15-O17-H32 -178°	0.000
2	H18-N1-S2-O3 118°; N1-S2-C5-C6 51°; S2-C5-C6-F7 63°; C13-C14-C15-O16 32°; C14-C15-O17-H32 -180°	0.047
3	H18-N1-S2-O3 -108°; N1-S2-C5-C6 159°; S2-C5-C6-F7 178°; C13-C14-C15-O16 34°; C14-C15-O17-H32 -177°; hydrogen bond N1-H···O16 2.12 Å	0.055
4	H18-N1-S2-O3 -109°; N1-S2-C5-C6 167°; S2-C5-C6-F7 -176°; C13-C14-C15-O16 31°; C14-C15-O17-H32 -176°; hydrogen bond N1-H···O16 2.12 Å	0.074
5	H18-N1-S2-O3 -134°; N1-S2-C5-C6 36°; S2-C5-C6-F7 52°; C13-C14-C15-O16 -133°; C14-C15-O17-H32 11°; hydrogen bond O17-H···O4 1.92 Å	0.108